Calculated bond strengths (isolated molecules, 298.15 K, machine-learned potential, ±0.02 eV)

Clc1ccc(C2CC2C=CBr)cc1

bond,radicals formed,bond dissociation enthalpy (eV)
C-Br,[CH]=CC1CC1c1ccc(Cl)cc1 + [Br],3.562
C-H,Clc1ccc(C2C[C]2C=CBr)cc1 + [H],4.192
C-H,Clc1ccc([C]2CC2C=CBr)cc1 + [H],4.213
C-Cl,[Cl] + BrC=CC1CC1c1cc[c]cc1,4.237
C-H,Clc1ccc(C2CC2[C]=CBr)cc1 + [H],4.549
C-H,Clc1ccc(C2[CH]C2C=CBr)cc1 + [H],4.740
C-H,Clc1ccc(C2CC2C=[C]Br)cc1 + [H],4.772
C-C,Clc1ccc(C2[CH]C2)cc1 + [CH]=CBr,4.787
C-H,Clc1c[c]c(C2CC2C=CBr)cc1 + [H],4.901
C-C,Clc1cc[c]cc1 + BrC=CC1[CH]C1,4.942
C-H,Clc1[c]cc(C2CC2C=CBr)cc1 + [H],4.983

CSC1CC(CN)OC1=O

bond,radicals formed,bond dissociation enthalpy (eV)
C-S,C[S] + NCC1C[CH]C(=O)O1,2.932
C-S,[CH3] + NCC1CC([S])C(=O)O1,3.312
C-C,CSC1C[CH]OC1=O + [CH2]N,3.658
C-H,CS[C]1CC(CN)OC1=O + [H],3.714
C-N,[CH2]C1CC(SC)C(=O)O1 + [NH2],3.819
C-H,CSC1CC([CH]N)OC1=O + [H],3.995
C-H,[CH2]SC1CC(CN)OC1=O + [H],4.121
C-H,CSC1C[C](CN)OC1=O + [H],4.247
C-H,CSC1[CH]C(CN)OC1=O + [H],4.318
N-H,CSC1CC(C[NH])OC1=O + [H],4.404